Calculated geometry (isolated molecules, Å, at the energy minimum):

26
C9H15ClO
H 0.2770 2.1989 1.7389
O 1.1069 1.5730 3.4623
H -0.6328 -2.1045 -1.4428
C 1.3439 -0.0378 0.5170
H 1.7805 -0.0163 -1.4868
C 0.8901 -1.0712 2.7586
C 0.4863 -0.0096 1.7530
C -0.4204 0.0549 -1.3740
H -2.1578 -1.2170 -1.5616
H -0.5641 -0.1376 1.4898
H 0.2696 1.0957 -3.1520
H -1.2356 0.1985 -3.3777
H 0.3022 -0.6655 -3.2904
C 0.9696 0.0083 -0.7654
C 0.6273 1.3673 2.3745
C -1.1825 -1.2396 -1.0723
H -2.1761 1.3118 -1.4077
H -1.3405 -1.3861 -0.0054
H 1.9527 -1.0221 2.9768
H 0.3376 -0.9650 3.6860
Cl 0.5533 -2.7042 2.1234
H 2.4086 -0.0844 0.7260
H -0.6798 2.1912 -1.0797
C -0.2604 0.1788 -2.8906
C -1.2206 1.2651 -0.8830
H -1.4351 1.2175 0.1831
SMILES: CC(C)(C)/C=C\[C@H](C=O)CCl